## Tautomeric equilibria, computed (gas phase, 298.15 K, from a machine-learned potential, ±0.02 eV)

tautomer A,tautomer B,ΔH (A to B) (eV),ΔG (A to B) (eV),B at equilibrium (%)
OC=C1CCCC(OO)C1,O=CC1CCCC(OO)C1,-0.450,-0.389,>99
COC(O)=C1CC(OC)CO1,COC(=O)C1CC(OC)CO1,-1.121,-1.081,>99
C#CCOC(O)=NCN,C#CCOC(=O)NCN,-0.746,-0.791,>99